Computed conformers (gas phase, atoms numbered as in the SMILES, hydrogens last, ±0.004 eV)

C=C(CO/C=C\Cl)c1ccc([N+](=O)[O-])cc1:

conformer,shape,energy above the lowest (eV)
1,C1-C2-C3-O4 -135°; C2-C3-O4-C5 64°; C3-O4-C5-C6 -147°; C1-C2-C8-C9 30°; C10-C11-N12-O13 -1°,0.000
2,C1-C2-C3-O4 134°; C2-C3-O4-C5 -63°; C3-O4-C5-C6 165°; C1-C2-C8-C9 156°; C10-C11-N12-O13 -179°,0.002
3,C1-C2-C3-O4 8°; C2-C3-O4-C5 78°; C3-O4-C5-C6 -163°; C1-C2-C8-C9 146°; C10-C11-N12-O13 177°,0.020
4,C1-C2-C3-O4 107°; C2-C3-O4-C5 179°; C3-O4-C5-C6 -157°; C1-C2-C8-C9 34°; C10-C11-N12-O13 0°,0.029

CN(CC(=O)c1ccccc1)[C@@H]([C@@]1(NO)CCOCO1)S(N)(=O)=O:

conformer,shape,energy above the lowest (eV)
1,C1-N2-C3-C4 -156°; N2-C3-C4-O5 0°; C3-C4-C6-C7 1°; C1-N2-C12-C13 -44°; N2-C12-C13-N14 71°; C12 on C13 equatorial; N14 on C13 axial; hydrogen bond O15-H···O23 1.93 Å; hydrogen bond N22-H···O5 2.26 Å,0.000
2,C1-N2-C3-C4 74°; N2-C3-C4-O5 3°; C3-C4-C6-C7 -2°; C1-N2-C12-C13 -63°; N2-C12-C13-N14 -154°; C12 on C13 equatorial; N14 on C13 axial,0.088
3,C1-N2-C3-C4 179°; N2-C3-C4-O5 108°; C3-C4-C6-C7 -10°; C1-N2-C12-C13 -75°; N2-C12-C13-N14 -165°; C12 on C13 equatorial; N14 on C13 axial; hydrogen bond O15-H···O24 1.86 Å; hydrogen bond N22-H···O5 2.30 Å,0.198
4,C1-N2-C3-C4 -77°; N2-C3-C4-O5 -3°; C3-C4-C6-C7 -174°; C1-N2-C12-C13 132°; N2-C12-C13-N14 -55°; C12 on C13 equatorial; N14 on C13 axial; hydrogen bond O15-H···O5 2.03 Å,0.198
5,C1-N2-C3-C4 65°; N2-C3-C4-O5 -7°; C3-C4-C6-C7 176°; C1-N2-C12-C13 78°; N2-C12-C13-N14 -76°; C12 on C13 equatorial; N14 on C13 axial; hydrogen bond N22-H···O20 1.95 Å,0.329

CN(CC(=O)c1ccccc1)[C@@H]([C@]1(NO)CCOCO1)S(N)(=O)=O:

conformer,shape,energy above the lowest (eV)
1,C1-N2-C3-C4 -96°; N2-C3-C4-O5 3°; C3-C4-C6-C7 5°; C1-N2-C12-C13 140°; N2-C12-C13-N14 -56°; C12 on C13 equatorial; N14 on C13 axial,0.000
2,C1-N2-C3-C4 61°; N2-C3-C4-O5 -126°; C3-C4-C6-C7 -168°; C1-N2-C12-C13 -66°; N2-C12-C13-N14 -35°,0.280